Binding of pairs of molecules (computed, gas phase, best geometry found, against the relaxed molecules far apart, ±0.1 kcal/mol):

pair                    energy gained on contact (kcal/mol)  closest contact
CC(=N)S with Cl         9.0                                  N···H 1.68 Å
OCCCCO with O           4.1                                  O···H 1.90 Å
CCC(C)(C)F with CN(C)C  3.7                                  H···H 2.45 Å